## Deprotonation enthalpies (calculated, gas phase, 298.15 K, machine-learned potential, ±0.02 eV)

### O=Cc1cnn[nH]1

| ion formed | atom | deprotonation enthalpy (eV) |
| --- | --- | --- |
| O=Cc1cnn[n-]1 | N | 14.196 |

### O=Cc1cnnnc1S

| ion formed | atom | deprotonation enthalpy (eV) |
| --- | --- | --- |
| O=Cc1cnnnc1[S-] | S | 13.685 |

### O=Cc1ncc(F)[nH]1

| ion formed | atom | deprotonation enthalpy (eV) |
| --- | --- | --- |
| O=Cc1ncc(F)[n-]1 | N | 14.215 |

### O=Cn1cnnc1O

| ion formed | atom | deprotonation enthalpy (eV) |
| --- | --- | --- |
| O=Cn1cnnc1[O-] | O | 13.915 |